**Deprotonation enthalpies (computed, isolated molecules, 298.15 K, from a machine-learned potential, ±2 kJ/mol)**

N#CC1COCC2CCOCNC12:

ion formed: atom, deprotonation enthalpy (kJ/mol)
N#CC1COCC2CCOC[N-]C12: N, 1527.3
N#C[C-]1COCC2CCOCNC12: C, 1529.6

OCCCC(F)CC(F)(F)F:

[O-]CCCC(F)CC(F)(F)F: O, 1510.9

CN(C)CNCC(F)(F)F:

CN(C)C[N-]CC(F)(F)F: N, 1563.0